Geometry (computed, isolated molecules, Å, at the energy minimum):

20
C8H5N3O4
O 1.500 2.171 3.807
C 0.091 -1.015 -1.757
C -1.235 0.035 0.013
H -2.201 0.296 0.420
H 0.094 -1.551 -2.693
H -0.333 1.436 2.474
H -3.150 -1.831 -3.352
H 2.237 -0.965 -1.565
N 0.274 1.017 1.792
C -1.150 -0.654 -1.188
O -2.263 -1.663 -3.011
N 2.267 1.663 2.991
C 1.628 1.021 1.858
C -0.030 0.353 0.624
C 1.218 0.001 0.071
C -2.432 -0.996 -1.853
O 3.477 1.654 3.047
C 1.282 -0.694 -1.139
O -3.522 -0.716 -1.421
N 2.251 0.440 0.881

Structure: O=C(O)c1ccc2nc([N+](=O)[O-])[nH]c2c1

37
C15H19NO2
C 2.187 -0.767 2.134
C -1.405 1.031 -0.172
H 1.825 -1.021 3.129
C 1.569 -1.695 1.099
H 1.404 -3.479 2.373
H -3.052 3.195 -2.909
H 3.203 1.018 0.239
C 1.811 -3.136 1.428
C -0.569 -1.994 0.055
O 1.351 1.379 2.731
H -1.697 1.246 -3.531
C -2.600 2.585 -2.138
H -4.180 4.360 -1.111
H -0.089 -0.388 -2.997
C -0.121 -1.607 -1.324
C 2.477 -3.971 0.633
H -1.593 -1.668 0.227
H 3.273 -0.887 2.112
C -0.440 -0.473 -1.973
C 2.166 1.232 0.501
H -2.259 2.405 1.224
H 1.987 -1.482 0.109
H 1.988 2.303 0.485
H -3.863 4.056 0.496
N -3.492 4.066 -0.439
H -0.527 -3.080 0.161
H 1.532 0.750 -0.245
H -0.915 0.468 0.610
H 2.878 -3.637 -0.316
O 0.182 -1.385 1.109
H 2.648 -5.002 0.909
C -1.831 1.487 -2.484
C -2.780 2.923 -0.794
C -1.231 0.672 -1.516
C -2.163 2.136 0.180
H 0.480 -2.330 -1.863
C 1.846 0.688 1.869

Structure: C=C[C@H](CC(C)=O)OC/C=C\c1ccc(N)cc1

40
C17H16N4O3
C 1.201 0.602 5.524
H 1.176 1.329 0.495
C 0.521 -0.562 5.171
C 0.477 0.785 -3.227
H 1.893 0.641 -4.936
C 0.122 1.069 0.466
H 1.970 2.487 4.844
C -0.168 0.007 1.521
H -2.717 -3.556 -1.879
H -0.438 1.971 0.743
C 0.320 0.243 2.906
N 2.759 -0.540 -0.738
C 1.004 1.406 3.264
H 3.528 -0.180 -3.175
H -1.601 -1.739 -0.491
H 1.203 2.177 2.533
C -2.713 -2.515 -2.146
C -1.641 0.848 -1.251
C -2.218 -0.350 -1.924
C 2.019 0.076 -1.754
N -0.249 0.655 -0.859
H -0.440 1.114 -3.680
O 2.225 -0.751 0.353
N -2.091 -1.587 -1.361
O -0.818 -0.982 1.242
H -0.446 -1.634 3.572
H -1.757 1.718 -1.906
C 1.658 0.538 -3.892
C -2.935 -0.485 -3.090
O 3.920 -0.866 -1.010
H 0.339 -1.327 5.912
H -3.197 0.315 -3.762
C -3.253 -1.864 -3.230
C 0.081 -0.739 3.869
C 0.686 0.509 -1.847
N 2.587 0.126 -3.005
C 1.441 1.585 4.572
H 1.544 0.740 6.540
H -2.188 1.061 -0.332
H -3.803 -2.324 -4.032

Structure: O=C(CN(Cc1ccc[nH]1)c1cc[nH]c1[N+](=O)[O-])c1ccccc1

29
C12H14N2O
C 1.502 -0.451 1.245
C 0.127 -2.262 0.485
O -2.819 3.305 -2.192
H -2.361 3.295 -4.158
H -3.052 3.518 -0.214
H 0.858 -4.228 0.899
C 1.042 -3.166 1.003
N -1.740 -0.346 -0.535
C -1.837 3.238 -3.209
H -1.272 2.303 -3.162
H -3.237 0.725 -1.410
H 1.697 0.608 1.347
H 4.175 -3.302 2.283
H 3.206 -4.634 1.648
H -1.140 4.076 -3.129
C -1.698 1.905 -0.580
C -2.248 3.257 -0.901
H 3.307 -1.001 2.257
N -2.377 0.781 -0.897
C 3.171 -3.720 2.239
H -0.764 -2.610 -0.017
C -0.545 1.489 0.043
C 2.200 -2.734 1.653
H 2.881 -3.995 3.254
H 0.237 2.120 0.428
H -1.452 4.000 -0.794
C 0.346 -0.887 0.600
C 2.414 -1.362 1.763
C -0.619 0.074 0.053

Structure: COCc1cc(-c2ccc(C)cc2)n[nH]1

19
C6H6F3NO3
O 1.852 3.420 1.957
O 0.303 2.078 2.670
C 0.669 -1.296 -0.998
H -0.455 0.436 0.850
H 1.368 2.682 -0.253
C 0.907 0.140 -0.742
H 1.649 0.583 -1.396
O 1.283 -1.864 -1.875
C -0.329 -2.076 -0.152
H -0.340 2.912 0.195
F -2.554 -2.778 0.022
H -0.024 -3.118 -0.173
F -1.796 -2.427 -1.964
N 0.944 2.626 1.789
C -1.734 -2.010 -0.701
C 0.558 2.319 0.369
H -0.362 -1.730 0.878
C 0.288 0.865 0.193
F -2.227 -0.763 -0.668

Structure: O=C(/C=C/C[N+](=O)[O-])CC(F)(F)F

19
C6H6F3NO3
C -0.369 -0.254 1.497
C -0.170 0.644 0.523
N -0.313 -2.416 2.690
H -0.981 0.016 2.346
F -1.514 2.075 -1.753
O -0.416 -3.620 2.532
O -0.548 -1.816 3.727
H 0.997 2.413 -1.287
C 0.765 1.445 -1.730
O 1.310 -0.658 -0.775
C 0.199 -1.632 1.516
H 1.282 -1.627 1.629
H -0.647 1.611 0.593
F -0.349 2.456 -3.524
F -0.924 0.440 -3.024
H -0.035 -2.214 0.631
H 1.549 1.163 -2.427
C -0.515 1.602 -2.511
C 0.677 0.373 -0.655

Structure: O=C(/C=C\C[N+](=O)[O-])CC(F)(F)F